## Calculated bond dissociation enthalpy by substituent (gas phase, 298.15 K, ±0.03 eV)

substituent: molecule | product | bond dissociation enthalpy (eV)
cyano: CC(C)(C)c1cccc(NC(=O)CC#N)c1 | CC(C)(C)c1cccc(N[C]=O)c1 + [CH2]C#N | 3.453
formyl: CC(C)(C)c1cccc(NC(=O)CC=O)c1 | CC(C)(C)c1cccc(N[C]=O)c1 + [CH2]C=O | 3.502
mercapto: CC(C)(C)c1cccc(NC(=O)CS)c1 | CC(C)(C)c1cccc(N[C]=O)c1 + [CH2]S | 3.541
acetamido: CC(=O)NCC(=O)Nc1cccc(C(C)(C)C)c1 | [CH2]NC(C)=O + CC(C)(C)c1cccc(N[C]=O)c1 | 3.626
carboxy: CC(C)(C)c1cccc(NC(=O)CC(=O)O)c1 | CC(C)(C)c1cccc(N[C]=O)c1 + [CH2]C(=O)O | 3.642
nitro: CC(C)(C)c1cccc(NC(=O)C[N+](=O)[O-])c1 | CC(C)(C)c1cccc(N[C]=O)c1 + [CH2][N+](=O)[O-] | 3.686
bromo: CC(C)(C)c1cccc(NC(=O)CBr)c1 | CC(C)(C)c1cccc(N[C]=O)c1 + [CH2]Br | 3.737
tert-butyl: CC(C)(C)CC(=O)Nc1cccc(C(C)(C)C)c1 | [CH2]C(C)(C)C + CC(C)(C)c1cccc(N[C]=O)c1 | 3.796